Calculated geometry (gas phase, Å, at the energy minimum)

O=S(=O)(NC(F)(F)F)c1nnon1, C2HF3N4O3S:

14
O=S(=O)(NC(F)(F)F)c1nnon1
N 0.884 -0.766 -0.811
C 1.996 -0.145 -0.177
F 2.758 0.381 -1.128
N -1.756 0.624 1.501
O -1.253 -1.913 -0.953
H 0.733 -0.505 -1.774
O -0.049 -1.788 1.238
S -0.451 -1.243 0.000
O -2.311 1.833 1.273
N -2.117 2.176 -0.068
N -1.496 1.238 -0.621
C -1.274 0.283 0.347
F 2.709 -1.007 0.520
F 1.627 0.833 0.653

Rotational constants (GHz): 1.167, 0.581, 0.490

O=S(=O)(NC(F)(F)N1CCNC1)c1cc(/C=N\O)ncn1, C9H12F2N6O3S:

33
O=S(=O)(NC(F)(F)N1CCNC1)c1cc(/C=N\O)ncn1
C 0.944 -0.525 2.210
H 1.069 0.182 -2.715
H -0.732 -1.951 -3.473
C 3.286 -0.368 3.235
C 0.066 0.571 -2.887
C 0.478 1.845 3.361
O -1.098 -1.711 0.508
H 0.296 2.805 3.824
O 3.157 -2.194 1.955
H -2.794 -0.112 -2.599
H -2.612 1.289 0.587
N -0.831 0.118 -1.808
C -1.221 1.079 -0.898
N 1.681 1.312 3.543
H 3.868 0.255 3.899
C -0.578 -0.037 -4.139
O -2.720 -0.700 2.099
F -1.949 2.123 -1.440
N -1.359 -1.178 -3.662
H 0.117 1.657 -2.937
H 3.768 -2.904 1.742
H 0.146 -0.344 -4.889
H -1.263 0.680 -4.591
H -2.153 -1.545 -1.754
N -2.074 0.564 0.130
N 3.909 -1.404 2.814
F -0.115 1.693 -0.391
N -0.529 1.316 2.667
C 1.925 0.124 2.967
H 1.103 -1.472 1.729
C -1.905 -0.717 -2.410
C -0.264 0.140 2.114
S -1.617 -0.591 1.210

Rotational constants (GHz): 0.444, 0.193, 0.173